Calculated conformers (gas phase, atoms numbered as in the SMILES, hydrogens last, ±0.4 kJ/mol)

C=C(N[C@@H]1CCC[C@H]2CCCCC[C@@H]2N1)N(O)C1(O)CCCCC1:

conformer	shape	relative energy (kJ/mol)
1	C1-C2-N3-C4 36°; C2-N3-C4-C5 178°; C1-C2-N16-O17 22°; C2-N16-O17-H48 101°; C2-N16-C18-O19 -179°; N16 on C18 equatorial; O19 on C18 axial	0.00
2	C1-C2-N3-C4 -106°; C2-N3-C4-C5 -81°; C1-C2-N16-O17 -122°; C2-N16-O17-H48 -37°; C2-N16-C18-O19 -54°; N16 on C18 axial; O19 on C18 equatorial	14.56
3	C1-C2-N3-C4 144°; C2-N3-C4-C5 -144°; C1-C2-N16-O17 114°; C2-N16-O17-H48 86°; C2-N16-C18-O19 60°; hydrogen bond O17-H···N15 1.84 Å	18.55
4	C1-C2-N3-C4 28°; C2-N3-C4-C5 61°; C1-C2-N16-O17 45°; C2-N16-O17-H48 109°; C2-N16-C18-O19 72°; N16 on C18 equatorial; O19 on C18 axial	22.87
5	C1-C2-N3-C4 -76°; C2-N3-C4-C5 -69°; C1-C2-N16-O17 31°; C2-N16-O17-H48 118°; C2-N16-C18-O19 66°; N16 on C18 axial; O19 on C18 equatorial	23.58

C=C(N[C@@H]1CCC[C@H]2CCCCC[C@H]2N1)N(O)C1(O)CCCCC1:

conformer	shape	relative energy (kJ/mol)
1	C1-C2-N3-C4 -110°; C2-N3-C4-C5 163°; C1-C2-N16-O17 118°; C2-N16-O17-H48 91°; C2-N16-C18-O19 -69°; N16 on C18 equatorial; O19 on C18 axial; hydrogen bond O17-H···O19 2.08 Å	0.00
2	C1-C2-N3-C4 111°; C2-N3-C4-C5 -149°; C1-C2-N16-O17 125°; C2-N16-O17-H48 43°; C2-N16-C18-O19 -175°; N16 on C18 equatorial; O19 on C18 axial; hydrogen bond O19-H···O17 2.09 Å	15.69
3	C1-C2-N3-C4 13°; C2-N3-C4-C5 -64°; C1-C2-N16-O17 -112°; C2-N16-O17-H48 102°; C2-N16-C18-O19 71°; N16 on C18 equatorial; O19 on C18 axial; hydrogen bond N3-H···O19 2.27 Å	19.84
4	C1-C2-N3-C4 -90°; C2-N3-C4-C5 -56°; C1-C2-N16-O17 8°; C2-N16-O17-H48 113°; C2-N16-C18-O19 173°; N16 on C18 equatorial; O19 on C18 axial	25.86
5	C1-C2-N3-C4 116°; C2-N3-C4-C5 -153°; C1-C2-N16-O17 114°; C2-N16-O17-H48 39°; C2-N16-C18-O19 61°	34.01

C=C(NC[C@@H]1CCN[C@@H]2NCC[C@H]12)c1ccsc1:

conformer	shape	relative energy (kJ/mol)
1	C1-C2-N3-C4 10°; C2-N3-C4-C5 175°; N3-C4-C5-C6 -66°; C1-C2-C14-C15 -29°; C4 on C5 equatorial; N10 on C9 equatorial; C12 on C13 axial	0.00
2	C1-C2-N3-C4 14°; C2-N3-C4-C5 68°; N3-C4-C5-C6 179°; C1-C2-C14-C15 141°; C4 on C5 equatorial; N10 on C9 equatorial; C12 on C13 axial	0.99
3	C1-C2-N3-C4 9°; C2-N3-C4-C5 -180°; N3-C4-C5-C6 -177°; C1-C2-C14-C15 143°; C4 on C5 equatorial; N10 on C9 equatorial; C12 on C13 axial	1.12
4	C1-C2-N3-C4 9°; C2-N3-C4-C5 -84°; N3-C4-C5-C6 -65°; C1-C2-C14-C15 141°; C4 on C5 equatorial; N10 on C9 equatorial; C12 on C13 axial	2.22
5	C1-C2-N3-C4 15°; C2-N3-C4-C5 177°; N3-C4-C5-C6 -177°; C1-C2-C14-C15 32°; C4 on C5 equatorial; N10 on C9 equatorial; C12 on C13 axial	5.02